Computed positions (Å), relaxed molecules. Atoms in the order of the SMILES, hydrogens last

atom x y z
C1 -2.954 2.245 -0.694
C2 -1.628 2.061 -0.766
C3 -0.954 0.987 -0.063
C4 0.372 0.732 -0.094
C5 1.358 1.546 -0.882
C6 1.611 0.942 -2.263
C7 0.943 -0.446 0.624
O8 2.139 -0.667 0.545
C9 0.044 -1.396 1.403
C10 -0.595 -2.385 0.422
C11 0.844 -2.133 2.466
H12 -3.443 3.046 -1.227
H13 -3.574 1.591 -0.095
H14 -1.035 2.728 -1.378
H15 -1.603 0.344 0.517
H16 1.005 2.570 -0.981
H17 2.296 1.575 -0.330
H18 0.690 0.905 -2.845
H19 2.342 1.530 -2.816
H20 1.996 -0.072 -2.167
H21 -0.744 -0.821 1.890
H22 -1.246 -3.076 0.956
H23 0.183 -2.966 -0.074
H24 -1.182 -1.880 -0.343
H25 0.189 -2.799 3.027
H26 1.311 -1.438 3.162
H27 1.634 -2.722 2.007

Bonds of each atom but hydrogen, with their lengths:
C1: C2 1.341, H12 1.079, H13 1.082
C2: C1 1.341, C3 1.450, H14 1.082
C3: C2 1.450, C4 1.351, H15 1.082
C4: C3 1.351, C5 1.502, C7 1.493
C5: C4 1.502, C6 1.528, H16 1.088, H17 1.089
C6: C5 1.528, H18 1.090, H19 1.089, H20 1.089
C7: C4 1.493, O8 1.219, C9 1.522
O8: C7 1.219
C9: C7 1.522, C10 1.533, C11 1.521, H21 1.090
C10: C9 1.533, H22 1.089, H23 1.090, H24 1.088
C11: C9 1.521, H25 1.090, H26 1.089, H27 1.087

Double bonds: C1=C2, C3=C4, C7=O8

SMILES: C=C/C=C(\CC)C(=O)C(C)C

---

atom x y z
N1 2.036 1.135 -2.313
C2 1.021 1.319 -1.385
Br3 1.357 2.802 -0.016
C4 0.863 0.074 -0.531
O5 1.793 -0.693 -0.364
N6 -0.361 -0.112 0.001
C7 -0.575 -1.169 0.951
C8 -1.943 -1.010 1.552
O9 -2.694 -0.100 1.316
O10 -2.226 -2.011 2.396
H11 2.826 0.652 -1.910
H12 2.302 1.968 -2.810
H13 0.095 1.663 -1.834
H14 -1.054 0.618 -0.029
H15 -0.502 -2.150 0.482
H16 0.169 -1.146 1.749
H17 -3.108 -1.840 2.749

Bonds of each atom but hydrogen, with their lengths:
N1: C2 1.388, H11 1.010, H12 1.006
C2: N1 1.388, Br3 2.046, C4 1.518, H13 1.085
Br3: C2 2.046
C4: C2 1.518, O5 1.217, N6 1.348
O5: C4 1.217
N6: C4 1.348, C7 1.437, H14 1.007
C7: N6 1.437, C8 1.503, H15 1.090, H16 1.091
C8: C7 1.503, O9 1.203, O10 1.340
O9: C8 1.203
O10: C8 1.340, H17 0.965

Double bonds: C4=O5, C8=O9

SMILES: N[C@H](Br)C(=O)NCC(=O)O